## Effects of one substituent, calculated (gas phase, 298.15 K, ±2 kJ/mol)

### Bond dissociation enthalpy

| substituent | molecule | product | bond dissociation enthalpy (kJ/mol) |
| --- | --- | --- | --- |
| phenyl | CC(=O)Nc1ccc(-c2ccccc2)nn1 | CC(=O)Nc1c[c]c(-c2ccccc2)nn1 + [H] | 462 |
| vinyl | C=Cc1ccc(NC(C)=O)nn1 | C=Cc1[c]cc(NC(C)=O)nn1 + [H] | 464 |
| methyl | CC(=O)Nc1ccc(C)nn1 | CC(=O)Nc1c[c]c(C)nn1 + [H] | 466 |
| ethyl | CCc1ccc(NC(C)=O)nn1 | CCc1[c]cc(NC(C)=O)nn1 + [H] | 466 |
| amino | CC(=O)Nc1ccc(N)nn1 | CC(=O)Nc1c[c]c(N)nn1 + [H] | 466 |
| cyclopropyl | CC(=O)Nc1ccc(C2CC2)nn1 | CC(=O)Nc1c[c]c(C2CC2)nn1 + [H] | 467 |
| aminomethyl | CC(=O)Nc1ccc(CN)nn1 | CC(=O)Nc1c[c]c(CN)nn1 + [H] | 468 |
| hydroxymethyl | CC(=O)Nc1ccc(CO)nn1 | CC(=O)Nc1c[c]c(CO)nn1 + [H] | 469 |
| methylthio | CSc1ccc(NC(C)=O)nn1 | CSc1[c]cc(NC(C)=O)nn1 + [H] | 469 |
| bromo | CC(=O)Nc1ccc(Br)nn1 | CC(=O)Nc1c[c]c(Br)nn1 + [H] | 473 |
| acetamido | CC(=O)Nc1ccc(NC(C)=O)nn1 | CC(=O)Nc1[c]cc(NC(C)=O)nn1 + [H] | 474 |
| chloro | CC(=O)Nc1ccc(Cl)nn1 | CC(=O)Nc1c[c]c(Cl)nn1 + [H] | 474 |
| cyano | CC(=O)Nc1ccc(C#N)nn1 | CC(=O)Nc1c[c]c(C#N)nn1 + [H] | 474 |
| methoxy | COc1ccc(NC(C)=O)nn1 | COc1[c]cc(NC(C)=O)nn1 + [H] | 474 |
| hydroxy | CC(=O)Nc1ccc(O)nn1 | CC(=O)Nc1c[c]c(O)nn1 + [H] | 475 |
| fluoro | CC(=O)Nc1ccc(F)nn1 | CC(=O)Nc1c[c]c(F)nn1 + [H] | 476 |
| methoxycarbonyl | COC(=O)c1ccc(NC(C)=O)nn1 | COC(=O)c1[c]cc(NC(C)=O)nn1 + [H] | 477 |
| formyl | CC(=O)Nc1ccc(C=O)nn1 | CC(=O)Nc1c[c]c(C=O)nn1 + [H] | 477 |
| nitro | CC(=O)Nc1ccc([N+](=O)[O-])nn1 | CC(=O)Nc1c[c]c([N+](=O)[O-])nn1 + [H] | 479 |
| methylsulfonyl | CC(=O)Nc1ccc(S(C)(=O)=O)nn1 | CC(=O)Nc1c[c]c(S(C)(=O)=O)nn1 + [H] | 480 |

### Deprotonation enthalpy

| substituent | molecule | product | deprotonation enthalpy (kJ/mol) |
| --- | --- | --- | --- |
| cyano | N#CCOC(=O)C(O)C#N | N#C[CH-]OC(=O)C(O)C#N | 1463 |
| methylsulfonyl | CS(=O)(=O)C(O)C(=O)OCC#N | CS(=O)(=O)C(O)C(=O)O[CH-]C#N | 1466 |
| trifluoromethyl | N#CCOC(=O)C(O)C(F)(F)F | N#C[CH-]OC(=O)C(O)C(F)(F)F | 1473 |
| chloro | N#CCOC(=O)C(O)Cl | N#C[CH-]OC(=O)C(O)Cl | 1479 |
| fluoro | N#CCOC(=O)C(O)F | N#C[CH-]OC(=O)C(O)F | 1480 |
| acetyl | CC(=O)C(O)C(=O)OCC#N | CC(=O)C(O)C(=O)O[CH-]C#N | 1485 |
| acetoxy | CC(=O)OC(O)C(=O)OCC#N | CC(=O)OC(O)C(=O)O[CH-]C#N | 1487 |
| mercapto | N#CCOC(=O)C(O)S | N#C[CH-]OC(=O)C(O)S | 1487 |
| methoxycarbonyl | COC(=O)C(O)C(=O)OCC#N | COC(=O)C(O)C(=O)O[CH-]C#N | 1489 |
| methylthio | CSC(O)C(=O)OCC#N | CSC(O)C(=O)O[CH-]C#N | 1490 |
| benzyl | N#CCOC(=O)C(O)Cc1ccccc1 | N#C[CH-]OC(=O)C(O)Cc1ccccc1 | 1492 |
| phenyl | N#CCOC(=O)C(O)c1ccccc1 | N#C[CH-]OC(=O)C(O)c1ccccc1 | 1492 |
| aminomethyl | N#CCOC(=O)C(O)CN | N#C[CH-]OC(=O)C(O)CN | 1493 |
| carbamoyl | N#CCOC(=O)C(O)C(N)=O | N#C[CH-]OC(=O)C(O)C(N)=O | 1495 |
| acetamido | CC(=O)NC(O)C(=O)OCC#N | CC(=O)NC(O)C(=O)O[CH-]C#N | 1496 |
| dimethylamino | CN(C)C(O)C(=O)OCC#N | CN(C)C(O)C(=O)O[CH-]C#N | 1497 |
| cyclopropyl | N#CCOC(=O)C(O)C1CC1 | N#C[CH-]OC(=O)C(O)C1CC1 | 1498 |
| H | N#CCOC(=O)CO | N#C[CH-]OC(=O)CO | 1498 |
| hydroxymethyl | N#CCOC(=O)C(O)CO | N#C[CH-]OC(=O)C(O)CO | 1501 |
| amino | N#CCOC(=O)C(N)O | N#C[CH-]OC(=O)C(N)O | 1502 |

### Imine formation with methylamine with CN

| substituent | molecule | product | reaction enthalpy (kJ/mol) |
| --- | --- | --- | --- |
| difluoromethyl | O=C(Cc1cccs1)C(F)F | CN=C(Cc1cccs1)C(F)F + O | -24 |
| H | O=CCc1cccs1 | CN=CCc1cccs1 + O | -23 |
| chloromethyl | O=C(CCl)Cc1cccs1 | CN=C(CCl)Cc1cccs1 + O | -9 |
| carboxymethyl | O=C(O)CC(=O)Cc1cccs1 | CN=C(CC(=O)O)Cc1cccs1 + O | -9 |
| hydroxymethyl | O=C(CO)Cc1cccs1 | CN=C(CO)Cc1cccs1 + O | -8 |
| dimethylphosphino | CP(C)C(=O)Cc1cccs1 | CN=C(Cc1cccs1)P(C)C + O | -7 |
| 2-hydroxyethyl | O=C(CCO)Cc1cccs1 | CN=C(CCO)Cc1cccs1 + O | -6 |
| phenyl | O=C(Cc1cccs1)c1ccccc1 | CN=C(Cc1cccs1)c1ccccc1 + O | -3 |
| 4-methoxyphenyl | COc1ccc(C(=O)Cc2cccs2)cc1 | CN=C(Cc1cccs1)c1ccc(OC)cc1 + O | -1 |
| 4-aminophenyl | Nc1ccc(C(=O)Cc2cccs2)cc1 | CN=C(Cc1cccs1)c1ccc(N)cc1 + O | 1 |